**Calculated heats of reaction (isolated molecules, 298.15 K, ±3 kJ/mol)**

| reaction | type | heat of reaction (kJ/mol) |
| --- | --- | --- |
| CCc1cccc(C(=O)O)c1C(F)(F)F + ClCl -> O=C(O)c1cccc(CCCl)c1C(F)(F)F + Cl | chlorination of a saturated carbon | -117 |
| CCc1cccc(C(=O)O)c1C(F)(F)F -> CCc1ccccc1C(F)(F)F + O=C=O | loss of carbon dioxide | -54 |
| CCc1cccc(C(=O)O)c1C(F)(F)F + ClCl -> CC(Cl)c1cccc(C(=O)O)c1C(F)(F)F + Cl | chlorination of a saturated carbon | -120 |
| CCc1cccc(C(=O)O)c1C(F)(F)F + O[N+](=O)[O-] -> CCc1c([N+](=O)[O-])ccc(C(=O)O)c1C(F)(F)F + O | nitration of the aromatic ring with nitric acid | -101 |
| CCc1cccc(C(=O)O)c1C(F)(F)F + C -> CC + Cc1cccc(C(=O)O)c1C(F)(F)F | exchange of groups with methane | 9 |
| CCc1cccc(C(=O)O)c1C(F)(F)F + CN -> CCc1cccc(C(=O)NC)c1C(F)(F)F + O | condensation of the acid with methylamine | -35 |
| CCc1cccc(C(=O)O)c1C(F)(F)F + CO -> CCc1cccc(C(=O)OC)c1C(F)(F)F + O | esterification with methanol | -24 |
| CCc1cccc(C(=O)O)c1C(F)(F)F + ClCl -> CCc1c(Cl)ccc(C(=O)O)c1C(F)(F)F + Cl | chlorination of the aromatic ring | -118 |
| Cc1nccc(C(C)(C)C)n1 + ClCl -> Cc1ncc(Cl)c(C(C)(C)C)n1 + Cl | chlorination of the aromatic ring | -103 |
| Cc1nccc(C(C)(C)C)n1 + O[N+](=O)[O-] -> Cc1nc([N+](=O)[O-])cc(C(C)(C)C)n1 + O | nitration of the aromatic ring with nitric acid | -117 |
| Cc1nccc(C(C)(C)C)n1 + O[N+](=O)[O-] -> Cc1ncc([N+](=O)[O-])c(C(C)(C)C)n1 + O | nitration of the aromatic ring with nitric acid | -89 |
| Cc1nccc(C(C)(C)C)n1 + ClCl -> Cc1nccc(C(C)(C)CCl)n1 + Cl | chlorination of a saturated carbon | -122 |
| Cc1nccc(C(C)(C)C)n1 + ClCl -> Cc1nc(Cl)cc(C(C)(C)C)n1 + Cl | chlorination of the aromatic ring | -127 |
| Cc1nccc(C(C)(C)C)n1 + ClCl -> CC(C)(C)c1ccnc(CCl)n1 + Cl | chlorination of a saturated carbon | -107 |
| C=CCC1C2C=CC21 + C -> C=C + CCC1C2C=CC21 | exchange of groups with methane | 21 |
| C=CCC1C2C=CC21 + Br -> BrCCCC1C2C=CC21 | addition of hydrogen bromide to the C=C bond | -74 |
| C=CCC1C2C=CC21 + Br -> C=CCC1C2CC(Br)C12 | addition of hydrogen bromide to the C=C bond | -131 |
| C=CCC1C2C=CC21 + O -> CC(O)CC1C2C=CC21 | addition of water to the C=C bond | -55 |
| C=CCC1C2C=CC21 + [H][H] -> C=CCCC1C=CC1 | opening of the three-membered ring with hydrogen | -188 |
| C=CCC1C2C=CC21 + ClCl -> C=CCC1(Cl)C2C=CC21 + Cl | chlorination of a saturated carbon | -123 |
| C=CCC1C2C=CC21 + [H][H] -> C=CCC1CC=CC1 | opening of the three-membered ring with hydrogen | -291 |
| C=CCC1C2C=CC21 + ClCl -> C=CC(Cl)C1C2C=CC21 + Cl | chlorination of a saturated carbon | -125 |
| CCC1CCCCC1C(N)=O + ClCl -> CCC1C(Cl)CCCC1C(N)=O + Cl | chlorination of a saturated carbon | -137 |
| CCC1CCCCC1C(N)=O + O -> CCC1CCCCC1C(=O)O + N | hydrolysis of the C(=O)-N bond | 4 |
| CCC1CCCCC1C(N)=O + C -> CC + CC1CCCCC1C(N)=O | exchange of groups with methane | 8 |
| CCC1CCCCC1C(N)=O + C -> CCC1CCCCC1C + NC=O | exchange of groups with methane | 40 |
| CCC1CCCCC1C(N)=O + ClCl -> NC(=O)C1CCCCC1CCCl + Cl | chlorination of a saturated carbon | -120 |
| O=C(F)C[N+](=O)[O-] + ClCl -> O=C(F)C(Cl)[N+](=O)[O-] + Cl | chlorination of a saturated carbon | -87 |
| O=C(F)C[N+](=O)[O-] + C -> CC[N+](=O)[O-] + O=CF | exchange of groups with methane | 0 |
| O=C(F)C[N+](=O)[O-] + C -> CC(=O)F + C[N+](=O)[O-] | exchange of groups with methane | -27 |
| O=C(F)C[N+](=O)[O-] + 3 [H][H] -> NCC(=O)F + 2 O | reduction of the nitro group with hydrogen | -473 |
| O=C(O)C(CO)CB(O)O + CN -> CNC(=O)C(CO)CB(O)O + O | condensation of the acid with methylamine | -29 |
| O=C(O)C(CO)CB(O)O -> O=CC(CB(O)O)C(=O)O + [H][H] | loss of hydrogen from the alcohol | 75 |
| O=C(O)C(CO)CB(O)O + ClCl -> O=C(O)C(Cl)(CO)CB(O)O + Cl | chlorination of a saturated carbon | -128 |
| O=C(O)C(CO)CB(O)O + ClCl -> O=C(O)C(CO)C(Cl)B(O)O + Cl | chlorination of a saturated carbon | -125 |
| O=C(O)C(CO)CB(O)O + C -> CC(CO)CB(O)O + O=CO | exchange of groups with methane | 36 |
| O=C(O)C(CO)CB(O)O + CO -> COC(=O)C(CO)CB(O)O + O | esterification with methanol | -27 |
| O=C(O)C(CO)CB(O)O + C -> CC(CB(O)O)C(=O)O + CO | exchange of groups with methane | 14 |
| O=C(O)C(CO)CB(O)O -> C=C(CB(O)O)C(=O)O + O | loss of water | 14 |
| O=C1CCCN1[N+](=O)[O-] + ClCl -> O=C1CC(Cl)CN1[N+](=O)[O-] + Cl | chlorination of a saturated carbon | -116 |
| O=C1CCCN1[N+](=O)[O-] + ClCl -> O=C1CCC(Cl)N1[N+](=O)[O-] + Cl | chlorination of a saturated carbon | -123 |
| COCc1cccc(CCl)c1 + ClCl -> COC(Cl)c1cccc(CCl)c1 + Cl | chlorination of a saturated carbon | -139 |
| COCc1cccc(CCl)c1 + O[N+](=O)[O-] -> COCc1cc(CCl)ccc1[N+](=O)[O-] + O | nitration of the aromatic ring with nitric acid | -120 |
| COCc1cccc(CCl)c1 + ClCl -> COCc1cccc(C(Cl)Cl)c1 + Cl | chlorination of a saturated carbon | -109 |
| COCc1cccc(CCl)c1 + ClCl -> COCc1ccc(Cl)c(CCl)c1 + Cl | chlorination of the aromatic ring | -122 |
| COCc1cccc(CCl)c1 + ClCl -> COCc1cccc(CCl)c1Cl + Cl | chlorination of the aromatic ring | -124 |
| COCc1cccc(CCl)c1 + C -> CCl + COCc1cccc(C)c1 | exchange of groups with methane | 14 |
| COCc1cccc(CCl)c1 + O -> COCc1cccc(CO)c1 + Cl | exchange of chlorine for hydroxyl | 25 |
| COCc1cccc(CCl)c1 + O[N+](=O)[O-] -> COCc1ccc([N+](=O)[O-])c(CCl)c1 + O | nitration of the aromatic ring with nitric acid | -113 |